Calculated conformers (gas phase, atoms numbered as in the SMILES, hydrogens last, ±0.4 kJ/mol)

C#C/C=C/C=C\C1CC1:

| conformer | shape | energy above the lowest (kJ/mol) |
| --- | --- | --- |
| 1 | C3-C4-C5-C6 179°; C5-C6-C7-C8 146° | 0.0 |
| 2 | C3-C4-C5-C6 180°; C5-C6-C7-C8 36° | 4.3 |
| 3 | C3-C4-C5-C6 -38°; C5-C6-C7-C8 -157° | 4.9 |
| 4 | C3-C4-C5-C6 -26°; C5-C6-C7-C8 -124° | 12.1 |

C#C/C=C\C=C/C1CC1:

| conformer | shape | energy above the lowest (kJ/mol) |
| --- | --- | --- |
| 1 | C3-C4-C5-C6 179°; C5-C6-C7-C8 56° | 0.0 |
| 2 | C3-C4-C5-C6 -180°; C5-C6-C7-C8 -36° | 5.4 |
| 3 | C3-C4-C5-C6 -50°; C5-C6-C7-C8 142° | 6.8 |

C#C/C=C/C=C/C=C:

| conformer | shape | energy above the lowest (kJ/mol) |
| --- | --- | --- |
| 1 | C3-C4-C5-C6 180°; C5-C6-C7-C8 -180° | 0.0 |
| 2 | C3-C4-C5-C6 25°; C5-C6-C7-C8 180° | 13.8 |
| 3 | C3-C4-C5-C6 -29°; C5-C6-C7-C8 -31° | 26.5 |

C#C/C=C/C=C\C=C:

| conformer | shape | energy above the lowest (kJ/mol) |
| --- | --- | --- |
| 1 | C3-C4-C5-C6 -180°; C5-C6-C7-C8 180° | 0.0 |
| 2 | C3-C4-C5-C6 175°; C5-C6-C7-C8 -42° | 13.0 |
| 3 | C3-C4-C5-C6 40°; C5-C6-C7-C8 -174° | 14.6 |

C#C/C=C\C=C/C=C:

| conformer | shape | energy above the lowest (kJ/mol) |
| --- | --- | --- |
| 1 | C3-C4-C5-C6 -180°; C5-C6-C7-C8 -180° | 0.0 |
| 2 | C3-C4-C5-C6 -174°; C5-C6-C7-C8 42° | 12.7 |
| 3 | C3-C4-C5-C6 -50°; C5-C6-C7-C8 179° | 16.9 |

C#C/C=C\C=C\C=O:

| conformer | shape | energy above the lowest (kJ/mol) |
| --- | --- | --- |
| 1 | C3-C4-C5-C6 -180°; C5-C6-C7-O8 -180° | 0.0 |
| 2 | C3-C4-C5-C6 -180°; C5-C6-C7-O8 0° | 8.7 |
| 3 | C3-C4-C5-C6 6°; C5-C6-C7-O8 -180° | 13.9 |
| 4 | C3-C4-C5-C6 1°; C5-C6-C7-O8 -1° | 21.5 |